Electron affinities of radicals, calculated (isolated molecules, 298.15 K, ±0.6 kcal/mol)

radical,anion,electron affinity (kcal/mol)
CN(C)C[C](S)C(=O)NCc1ccccc1,CN(C)C[C-](S)C(=O)NCc1ccccc1,43.7
C#Cc1cccc([N]CC=C)c1,C#Cc1cccc([N-]CC=C)c1,45.8
CN(C)CC([S])C(=O)NCc1ccccc1,CN(C)CC([S-])C(=O)NCc1ccccc1,58.9
[C]#Cc1cccc(NCC=C)c1,[C-]#Cc1cccc(NCC=C)c1,71.3
CN(C)CC(S)C(=O)[N]Cc1ccccc1,CN(C)CC(S)C(=O)[N-]Cc1ccccc1,73.4